Effects of one substituent, computed (gas phase, 298.15 K, ±2 kJ/mol)

**Bond dissociation enthalpy**

substituent	molecule	product	bond dissociation enthalpy (kJ/mol)
H	benzonitrile, N#Cc1ccccc1	N#Cc1c[c]ccc1 + [H]	474.4
benzyl	N#Cc1cccc(Cc2ccccc2)c1	N#Cc1c[c]cc(Cc2ccccc2)c1 + [H]	473.2
nitro	N#Cc1cccc([N+](=O)[O-])c1	N#Cc1c[c]cc([N+](=O)[O-])c1 + [H]	478.0
methoxycarbonyl	COC(=O)c1cccc(C#N)c1	COC(=O)c1c[c]cc(C#N)c1 + [H]	475.8
acetamido	CC(=O)Nc1cccc(C#N)c1	CC(=O)Nc1c[c]cc(C#N)c1 + [H]	474.0
methyl	Cc1cccc(C#N)c1	Cc1c[c]cc(C#N)c1 + [H]	473.7
carboxy	N#Cc1cccc(C(=O)O)c1	N#Cc1c[c]cc(C(=O)O)c1 + [H]	476.3
ethyl	CCc1cccc(C#N)c1	CCc1c[c]cc(C#N)c1 + [H]	473.6
hydroxy	N#Cc1cccc(O)c1	N#Cc1c[c]cc(O)c1 + [H]	474.7
dimethylamino	CN(C)c1cccc(C#N)c1	CN(C)c1c[c]cc(C#N)c1 + [H]	472.2
chloro	N#Cc1cccc(Cl)c1	N#Cc1c[c]cc(Cl)c1 + [H]	475.5
methylsulfonyl	CS(=O)(=O)c1cccc(C#N)c1	CS(=O)(=O)c1c[c]cc(C#N)c1 + [H]	476.6
cyclopropyl	N#Cc1cccc(C2CC2)c1	N#Cc1c[c]cc(C2CC2)c1 + [H]	473.7
acetyl	CC(=O)c1cccc(C#N)c1	CC(=O)c1c[c]cc(C#N)c1 + [H]	474.7
bromo	N#Cc1cccc(Br)c1	N#Cc1c[c]cc(Br)c1 + [H]	475.1
tert-butyl	CC(C)(C)c1cccc(C#N)c1	CC(C)(C)c1c[c]cc(C#N)c1 + [H]	473.1
formyl	N#Cc1cccc(C=O)c1	N#Cc1c[c]cc(C=O)c1 + [H]	475.3
mercapto	N#Cc1cccc(S)c1	N#Cc1c[c]cc(S)c1 + [H]	474.7
acetoxy	CC(=O)Oc1cccc(C#N)c1	CC(=O)Oc1c[c]cc(C#N)c1 + [H]	474.8
methylthio	CSc1cccc(C#N)c1	CSc1c[c]cc(C#N)c1 + [H]	474.2

substituent	molecule	product	bond dissociation enthalpy (kJ/mol)
4-pyridyl	CCC(N)c1ccncc1	CC[CH]c1ccncc1 + [NH2]	315.0
propargyl	C#CCC(N)CC	C#CC[CH]CC + [NH2]	367.5
methyl	CCC(C)N	C[CH]CC + [NH2]	359.4
cyano	CCC(N)C#N	CC[CH]C#N + [NH2]	325.9
carbamoyl	CCC(N)C(N)=O	CC[CH]C(N)=O + [NH2]	345.2
hydroxy	CCC(N)O	CC[CH]O + [NH2]	371.5
chloromethyl	CCC(N)CCl	CC[CH]CCl + [NH2]	358.6
methoxymethyl	CCC(N)COC	CC[CH]COC + [NH2]	368.3
H	CCCN	[CH2]CC + [NH2]	357.3
trimethylsilyl	CCC(N)[Si](C)(C)C	CC[CH][Si](C)(C)C + [NH2]	337.0

**Proton affinity**

substituent	molecule	product	proton affinity (kJ/mol)
tert-butyl	CC(=O)COc1cccc(C(C)(C)C)c1	CC(=O)C[OH+]c1cccc(C(C)(C)C)c1	834.5
cyano	CC(=O)COc1cccc(C#N)c1	CC(=O)C[OH+]c1cccc(C#N)c1	791.3
bromo	CC(=O)COc1cccc(Br)c1	CC(=O)C[OH+]c1cccc(Br)c1	810.9
hydroxy	CC(=O)COc1cccc(O)c1	CC(=O)C[OH+]c1cccc(O)c1	826.7
ethynyl	C#Cc1cccc(OCC(C)=O)c1	C#Cc1cccc([OH+]CC(C)=O)c1	819.2
phenyl	CC(=O)COc1cccc(-c2ccccc2)c1	CC(=O)C[OH+]c1cccc(-c2ccccc2)c1	830.4
isopropyl	CC(=O)COc1cccc(C(C)C)c1	CC(=O)C[OH+]c1cccc(C(C)C)c1	832.3
ethyl	CCc1cccc(OCC(C)=O)c1	CCc1cccc([OH+]CC(C)=O)c1	831.8
acetyl	CC(=O)COc1cccc(C(C)=O)c1	CC(=O)C[OH+]c1cccc(C(C)=O)c1	821.6
H	CC(=O)COc1ccccc1	CC(=O)C[OH+]c1ccccc1	824.6
aminomethyl	CC(=O)COc1cccc(CN)c1	CC(=O)C[OH+]c1cccc(CN)c1	841.2
chloro	CC(=O)COc1cccc(Cl)c1	CC(=O)C[OH+]c1cccc(Cl)c1	810.2
dimethylamino	CC(=O)COc1cccc(N(C)C)c1	CC(=O)C[OH+]c1cccc(N(C)C)c1	848.3
methyl	CC(=O)COc1cccc(C)c1	CC(=O)C[OH+]c1cccc(C)c1	830.8
carbamoyl	CC(=O)COc1cccc(C(N)=O)c1	CC(=O)C[OH+]c1cccc(C(N)=O)c1	823.7
acetamido	CC(=O)COc1cccc(NC(C)=O)c1	CC(=O)C[OH+]c1cccc(NC(C)=O)c1	845.2
benzyl	CC(=O)COc1cccc(Cc2ccccc2)c1	CC(=O)C[OH+]c1cccc(Cc2ccccc2)c1	837.6
hydroxymethyl	CC(=O)COc1cccc(CO)c1	CC(=O)C[OH+]c1cccc(CO)c1	838.2
methylthio	CSc1cccc(OCC(C)=O)c1	CSc1cccc([OH+]CC(C)=O)c1	828.2
carboxy	CC(=O)COc1cccc(C(=O)O)c1	CC(=O)C[OH+]c1cccc(C(=O)O)c1	816.1